## Calculated bond lengths and angles (gas phase, atoms numbered as in the SMILES, hydrogens last)

### NCNC(=O)c1cccc(S)c1

bond	length (Å)
N1-C2	1.441
C2-N3	1.460
N3-C4	1.357
C4=O5	1.223
C4-C6	1.498
C6:C7	1.394
C7:C8	1.390
C8:C9	1.388
C9:C10	1.396
C10-S11	1.762
C10:C12	1.391
C12:C6	1.392

angle	value (degrees)
N1-C2-N3	116.4
C2-N3-C4	119.8
N3-C4-O5	121.6
N3-C4-C6	116.8
O5-C4-C6	121.6
C4-C6-C7	123.3
C4-C6-C12	116.7
C7-C6-C12	120.0
C6-C7-C8	119.6
C7-C8-C9	120.5
C8-C9-C10	120.0
C9-C10-S11	117.7
C9-C10-C12	119.6
S11-C10-C12	122.7

### CC(=O)OCC(=O)c1cccc(N(C)C)c1

bond	length (Å)
C1-C2	1.496
C2=O3	1.202
C2-O4	1.353
O4-C5	1.414
C5-C6	1.524
C6=O7	1.211
C6-C8	1.490
C8:C9	1.394
C9:C10	1.389
C10:C11	1.387
C11:C12	1.408
C12-N13	1.385
N13-C14	1.449
N13-C15	1.448
C12:C16	1.401
C16:C8	1.392

angle	value (degrees)
C1-C2-O3	126.2
C1-C2-O4	110.7
O3-C2-O4	123.1
C2-O4-C5	114.4
O4-C5-C6	110.7
C5-C6-O7	120.3
C5-C6-C8	117.4
O7-C6-C8	122.3
C6-C8-C9	122.0
C6-C8-C16	117.3
C9-C8-C16	120.7
C8-C9-C10	118.6
C9-C10-C11	121.1
C10-C11-C12	120.9

### COC[C@@H](O)/C=C/[S@@](C)=O

bond	length (Å)
C1-O2	1.411
O2-C3	1.411
C3-C4	1.516
C4-O5	1.412
C4-C6	1.491
C6=C7	1.328
C7-S8	1.772
S8-C9	1.799
S8=O10	1.481

angle	value (degrees)
C1-O2-C3	111.9
O2-C3-C4	106.7
C3-C4-O5	110.1
C3-C4-C6	110.6
O5-C4-C6	109.8
C4-C6-C7	123.7
C6-C7-S8	118.8
C7-S8-C9	95.7
C7-S8-O10	107.4
C9-S8-O10	106.9

### COC[C@@H](O)/C=C\[S@](C)=O

bond	length (Å)
C1-O2	1.409
O2-C3	1.408
C3-C4	1.518
C4-O5	1.408
C4-C6	1.508
C6=C7	1.336
C7-S8	1.776
S8-C9	1.798
S8=O10	1.493

angle	value (degrees)
C1-O2-C3	111.6
O2-C3-C4	108.7
C3-C4-O5	105.8
C3-C4-C6	109.9
O5-C4-C6	114.0
C4-C6-C7	128.9
C6-C7-S8	128.3
C7-S8-C9	97.2
C7-S8-O10	110.4
C9-S8-O10	106.4